**Calculated tautomeric equilibria (gas phase, 298.15 K, ±1.9 kJ/mol)**

| tautomer A | tautomer B | ΔH (A to B) (kJ/mol) | ΔG (A to B) (kJ/mol) |
| --- | --- | --- | --- |
| CCc1cc(C(C)(C)C)n[nH]1 | CCc1cc(C(C)(C)C)[nH]n1 | -0.5 | -0.7 |
| O=CCC(=O)C=CC=CO | O=CCC=CC(=O)CC=O | -9.3 | -10.7 |
| O=CC=CCC(=O)CC=O | O=CCC=CC(=O)CC=O | 5.0 | 5.0 |
| O=CC=CC=C(O)CC=O | O=CCC=CC(=O)CC=O | -11.9 | -15.2 |
| O=CC=CCC(O)=CC=O | O=CCC=CC(=O)CC=O | 18.8 | 13.2 |
| O=C1CC=NS1 | Oc1ccns1 | -0.8 | 0.3 |
| O=c1cc[nH]s1 | Oc1ccns1 | 2.3 | 2.9 |
| C[Si](C)(C)C=C(O)C(=O)O | C[Si](C)(C)CC(=O)C(=O)O | -27.9 | -27.4 |
| NCC1CC(=CO)CCC1S | NCC1CC(C=O)CCC1S | -32.1 | -33.7 |
| CS(=O)(=O)C1CC(O)CC=C1O | CS(=O)(=O)C1CC(O)CCC1=O | -34.2 | -32.2 |
| CS(=O)(=O)C1=C(O)CCC(O)C1 | CS(=O)(=O)C1CC(O)CCC1=O | -13.2 | -11.6 |